# Bond strengths (calculated, isolated molecules, 298.15 K, ±0.02 eV)

## C#CC1(F)CCNC1

{"bond": "C-H", "radicals_formed": "[C]#CC1(F)CCNC1 + [H]", "bond_dissociation_enthalpy_ev": 5.793}
{"bond": "C-C", "radicals_formed": "[C]#C + F[C]1CCNC1", "bond_dissociation_enthalpy_ev": 5.394}
{"bond": "C-F", "radicals_formed": "C#C[C]1CCNC1 + [F]", "bond_dissociation_enthalpy_ev": 4.368}
{"bond": "C-H", "radicals_formed": "C#CC1(F)[CH]CNC1 + [H]", "bond_dissociation_enthalpy_ev": 4.291}
{"bond": "N-H", "radicals_formed": "C#CC1(F)CC[N]C1 + [H]", "bond_dissociation_enthalpy_ev": 4.034}
{"bond": "C-H", "radicals_formed": "C#CC1(F)C[CH]NC1 + [H]", "bond_dissociation_enthalpy_ev": 4.025}
{"bond": "C-H", "radicals_formed": "C#CC1(F)[CH]NCC1 + [H]", "bond_dissociation_enthalpy_ev": 3.892}

## CC(C)C(CCN)C(=O)O

{"bond": "O-H", "radicals_formed": "CC(C)C(CCN)C([O])=O + [H]", "bond_dissociation_enthalpy_ev": 4.730}
{"bond": "C-O", "radicals_formed": "CC(C)C([C]=O)CCN + [OH]", "bond_dissociation_enthalpy_ev": 4.728}
{"bond": "C-H", "radicals_formed": "[CH2]C(C)C(CCN)C(=O)O + [H]", "bond_dissociation_enthalpy_ev": 4.399}
{"bond": "N-H", "radicals_formed": "CC(C)C(CC[NH])C(=O)O + [H]", "bond_dissociation_enthalpy_ev": 4.309}
{"bond": "C-H", "radicals_formed": "CC(C)C([CH]CN)C(=O)O + [H]", "bond_dissociation_enthalpy_ev": 4.239}
{"bond": "C-H", "radicals_formed": "C[C](C)C(CCN)C(=O)O + [H]", "bond_dissociation_enthalpy_ev": 4.166}
{"bond": "C-C", "radicals_formed": "CC(C)[CH]CCN + O=[C]O", "bond_dissociation_enthalpy_ev": 3.965}
{"bond": "C-H", "radicals_formed": "CC(C)[C](CCN)C(=O)O + [H]", "bond_dissociation_enthalpy_ev": 3.957}
{"bond": "C-H", "radicals_formed": "CC(C)C(C[CH]N)C(=O)O + [H]", "bond_dissociation_enthalpy_ev": 3.954}
{"bond": "C-C", "radicals_formed": "[CH3] + C[CH]C(CCN)C(=O)O", "bond_dissociation_enthalpy_ev": 3.811}
{"bond": "C-N", "radicals_formed": "[CH2]CC(C(=O)O)C(C)C + [NH2]", "bond_dissociation_enthalpy_ev": 3.725}
{"bond": "C-C", "radicals_formed": "[CH2]C(C(=O)O)C(C)C + [CH2]N", "bond_dissociation_enthalpy_ev": 3.572}
{"bond": "C-C", "radicals_formed": "CC(C)[CH]C(=O)O + [CH2]CN", "bond_dissociation_enthalpy_ev": 3.567}
{"bond": "C-C", "radicals_formed": "C[CH]C + NCC[CH]C(=O)O", "bond_dissociation_enthalpy_ev": 3.465}

## CC=CCOS(=O)(=O)O

{"bond": "C-H", "radicals_formed": "CC=[C]COS(=O)(=O)O + [H]", "bond_dissociation_enthalpy_ev": 4.798}
{"bond": "O-H", "radicals_formed": "CC=CCOS([O])(=O)=O + [H]", "bond_dissociation_enthalpy_ev": 4.741}
{"bond": "C-H", "radicals_formed": "C[C]=CCOS(=O)(=O)O + [H]", "bond_dissociation_enthalpy_ev": 4.699}
{"bond": "C-C", "radicals_formed": "[CH]=CC + [CH2]OS(=O)(=O)O", "bond_dissociation_enthalpy_ev": 4.497}
{"bond": "C-C", "radicals_formed": "[CH3] + [CH]=CCOS(=O)(=O)O", "bond_dissociation_enthalpy_ev": 4.490}
{"bond": "O-S", "radicals_formed": "CC=CCO[S](=O)=O + [OH]", "bond_dissociation_enthalpy_ev": 4.021}
{"bond": "C-H", "radicals_formed": "[CH2]C=CCOS(=O)(=O)O + [H]", "bond_dissociation_enthalpy_ev": 3.805}
{"bond": "C-H", "radicals_formed": "CC=C[CH]OS(=O)(=O)O + [H]", "bond_dissociation_enthalpy_ev": 3.740}
{"bond": "O-S", "radicals_formed": "CC=CC[O] + O=[S](=O)O", "bond_dissociation_enthalpy_ev": 3.720}
{"bond": "C-O", "radicals_formed": "[CH2]C=CC + [O]S(=O)(=O)O", "bond_dissociation_enthalpy_ev": 3.304}

## CC(CO)CCS(C)(=O)=O

{"bond": "O-H", "radicals_formed": "CC(C[O])CCS(C)(=O)=O + [H]", "bond_dissociation_enthalpy_ev": 4.612}
{"bond": "C-H", "radicals_formed": "[CH2]S(=O)(=O)CCC(C)CO + [H]", "bond_dissociation_enthalpy_ev": 4.539}
{"bond": "C-H", "radicals_formed": "[CH2]C(CO)CCS(C)(=O)=O + [H]", "bond_dissociation_enthalpy_ev": 4.383}
{"bond": "C-H", "radicals_formed": "C[C](CO)CCS(C)(=O)=O + [H]", "bond_dissociation_enthalpy_ev": 4.255}
{"bond": "C-H", "radicals_formed": "CC(CO)C[CH]S(C)(=O)=O + [H]", "bond_dissociation_enthalpy_ev": 4.238}
{"bond": "C-O", "radicals_formed": "[CH2]C(C)CCS(C)(=O)=O + [OH]", "bond_dissociation_enthalpy_ev": 4.178}
{"bond": "C-H", "radicals_formed": "CC([CH]CS(C)(=O)=O)CO + [H]", "bond_dissociation_enthalpy_ev": 4.131}
{"bond": "C-C", "radicals_formed": "[CH2]C(C)CO + [CH2]S(C)(=O)=O", "bond_dissociation_enthalpy_ev": 4.090}
{"bond": "C-H", "radicals_formed": "CC([CH]O)CCS(C)(=O)=O + [H]", "bond_dissociation_enthalpy_ev": 4.066}
{"bond": "C-C", "radicals_formed": "C[CH]CO + [CH2]CS(C)(=O)=O", "bond_dissociation_enthalpy_ev": 3.869}
{"bond": "C-C", "radicals_formed": "[CH3] + CS(=O)(=O)CC[CH]CO", "bond_dissociation_enthalpy_ev": 3.786}
{"bond": "C-C", "radicals_formed": "C[CH]CCS(C)(=O)=O + [CH2]O", "bond_dissociation_enthalpy_ev": 3.784}
{"bond": "C-S", "radicals_formed": "[CH2]CC(C)CO + C[S](=O)=O", "bond_dissociation_enthalpy_ev": 3.225}
{"bond": "C-S", "radicals_formed": "CC(CO)CC[S](=O)=O + [CH3]", "bond_dissociation_enthalpy_ev": 3.144}

## C=CC(=O)OC[Si](C)(C)C

{"bond": "C-H", "radicals_formed": "[CH]=CC(=O)OC[Si](C)(C)C + [H]", "bond_dissociation_enthalpy_ev": 4.865}
{"bond": "C-H", "radicals_formed": "C=[C]C(=O)OC[Si](C)(C)C + [H]", "bond_dissociation_enthalpy_ev": 4.862}
{"bond": "C-C", "radicals_formed": "[CH]=C + C[Si](C)(C)CO[C]=O", "bond_dissociation_enthalpy_ev": 4.520}
{"bond": "C-H", "radicals_formed": "[CH2][Si](C)(C)COC(=O)C=C + [H]", "bond_dissociation_enthalpy_ev": 4.404}
{"bond": "C-H", "radicals_formed": "C=CC(=O)O[CH][Si](C)(C)C + [H]", "bond_dissociation_enthalpy_ev": 4.046}
{"bond": "C-Si", "radicals_formed": "C=CC(=O)OC[Si](C)C + [CH3]", "bond_dissociation_enthalpy_ev": 4.023}
{"bond": "C-O", "radicals_formed": "C=C[C]=O + C[Si](C)(C)C[O]", "bond_dissociation_enthalpy_ev": 3.928}
{"bond": "C-Si", "radicals_formed": "[CH2]OC(=O)C=C + C[Si](C)C", "bond_dissociation_enthalpy_ev": 3.760}
{"bond": "C-O", "radicals_formed": "C=CC([O])=O + [CH2][Si](C)(C)C", "bond_dissociation_enthalpy_ev": 3.646}

## C#Cc1csc(C=C)n1

{"bond": "C-C", "radicals_formed": "[C]#C + C=Cc1n[c]cs1", "bond_dissociation_enthalpy_ev": 6.083}
{"bond": "C-H", "radicals_formed": "[C]#Cc1csc(C=C)n1 + [H]", "bond_dissociation_enthalpy_ev": 5.652}
{"bond": "C-H", "radicals_formed": "C#Cc1[c]sc(C=C)n1 + [H]", "bond_dissociation_enthalpy_ev": 5.163}
{"bond": "C-C", "radicals_formed": "C#Cc1cs[c]n1 + [CH]=C", "bond_dissociation_enthalpy_ev": 5.085}
{"bond": "C-H", "radicals_formed": "[CH]=Cc1nc(C#C)cs1 + [H]", "bond_dissociation_enthalpy_ev": 4.838}
{"bond": "C-H", "radicals_formed": "C#Cc1csc([C]=C)n1 + [H]", "bond_dissociation_enthalpy_ev": 4.549}